Computed geometry and vibrations (gas phase, Å, at the energy minimum)

**C=CC(C=C)OC/C=C/c1ccc(Cl)cc1, C14H15ClO**

Harmonic vibrations (cm^-1): 14, 19, 30, 59, 86, 92, 110, 143, 182, 199, 246, 291, 300, 330, 348, 355, 396, 413, 445, 466, 502, 550, 608, 643, 649, 694, 703, 720, 813, 837, 846, 865, 895, 948, 950, 963, 965, 981, 994, 1000, 1017, 1021, 1033, 1041, 1096, 1116, 1123, 1126, 1156, 1165, 1199, 1231, 1274, 1304, 1306, 1312, 1320, 1326, 1331, 1355, 1369, 1404, 1438, 1447, 1458, 1498, 1531, 1614, 1644, 1686, 1693, 1705, 2991, 3025, 3094, 3135, 3137, 3156, 3159, 3160, 3170, 3179, 3193, 3212, 3214, 3232, 3257
Zero-point energy: 6.838 eV
Entropy at 298.15 K (vibrations below 60 cm^-1 counted as 60): 541.3 J/(mol K)
Rotational constants (GHz): 1.114, 0.157, 0.152

31
C=CC(C=C)OC/C=C/c1ccc(Cl)cc1 C14H15ClO
H 2.5647 -0.5147 -2.4906
C -3.3076 1.2638 1.3574
C -3.5792 1.5510 2.6279
C 0.3162 1.8169 1.2565
C 1.8291 -1.2341 -0.6090
H -4.0869 0.9102 0.6926
H -2.2667 3.4169 -0.1318
C -1.8199 2.0751 -1.6920
C 0.8086 0.4353 0.9622
H 1.3687 0.8451 -0.9990
Cl 3.4372 -5.2416 -1.9467
H 0.7278 -0.2814 1.7718
H -1.8990 2.8089 -2.4812
H 1.2082 -2.2936 1.1618
C 1.7038 -2.3665 0.2041
C 2.1969 -3.5961 -0.2017
C 2.9634 -2.6031 -2.2669
H -2.8076 1.9089 3.2926
H -1.6572 0.4386 0.3056
H 2.0955 -4.4694 0.4253
C 1.3162 0.0852 -0.2247
H -4.5787 1.4293 3.0186
H 0.4364 2.4499 0.3724
C 2.8253 -3.7055 -1.4377
C 2.4608 -1.3780 -1.8464
C -1.9601 1.4105 0.7158
H -1.5724 1.0598 -1.9767
C -2.0257 2.3986 -0.4168
H 3.4523 -2.7051 -3.2242
O -1.0324 1.8264 1.7045
H 0.8823 2.2585 2.0758

**C=CC(C=C)OC/C=C\c1ccc(Cl)cc1, C14H15ClO**

Harmonic vibrations (cm^-1): 20, 35, 54, 76, 90, 106, 116, 151, 187, 221, 270, 289, 321, 336, 355, 370, 393, 417, 445, 474, 545, 575, 615, 641, 655, 693, 702, 729, 769, 814, 845, 862, 894, 948, 956, 959, 969, 983, 986, 1005, 1014, 1020, 1030, 1035, 1086, 1096, 1120, 1122, 1148, 1163, 1197, 1212, 1255, 1303, 1308, 1312, 1314, 1328, 1331, 1370, 1388, 1423, 1447, 1449, 1458, 1507, 1530, 1609, 1642, 1684, 1692, 1694, 2987, 3057, 3107, 3136, 3143, 3155, 3160, 3168, 3168, 3180, 3193, 3212, 3214, 3231, 3256
Zero-point energy: 6.851 eV
Entropy at 298.15 K (vibrations below 60 cm^-1 counted as 60): 531.2 J/(mol K)
Rotational constants (GHz): 0.895, 0.247, 0.220

31
C=CC(C=C)OC/C=C\c1ccc(Cl)cc1 C14H15ClO
H -1.2959 2.3654 -1.8017
C 1.5287 -1.0933 -1.8936
H -4.1915 1.4501 0.9347
H 4.0313 0.2318 0.7256
H -1.4166 -0.3684 -0.1848
C 2.5051 -1.9390 -1.3850
H 0.1604 1.0014 -3.0538
C 0.0753 -1.2483 1.7446
C 3.3196 -0.1348 0.0009
C -3.2488 -0.4267 0.8861
H 0.4047 -1.5640 0.7619
C 1.4095 0.2278 -1.4504
H -5.2998 -0.0307 1.0784
H 0.2585 1.4463 0.7066
Cl 4.6068 -2.4980 0.2159
H -3.3713 -1.5026 0.9291
C 2.3335 0.6975 -0.5147
C -0.5706 1.9624 0.2219
C -0.9936 -0.4677 1.8951
C -0.5134 1.8358 -1.2708
C 0.3201 1.0659 -1.9829
H 0.8351 -1.4688 -2.6346
H 0.6481 -1.5925 2.5940
H 2.2943 1.7303 -0.1981
H -1.3132 -0.1437 2.8792
H 2.5843 -2.9627 -1.7196
C -4.3055 0.3773 0.9716
C 3.3893 -1.4516 -0.4309
C -1.8293 0.0352 0.7494
O -1.8092 1.4559 0.7071
H -0.5459 3.0099 0.5189

**C=CC(C=C)OC/C=C/c1ccncc1, C13H15NO**

Harmonic vibrations (cm^-1): 15, 20, 37, 80, 86, 99, 120, 162, 197, 265, 275, 326, 341, 346, 383, 388, 452, 497, 548, 609, 613, 650, 677, 702, 746, 803, 851, 865, 881, 896, 949, 950, 966, 978, 994, 1002, 1005, 1008, 1017, 1021, 1042, 1090, 1097, 1109, 1120, 1157, 1165, 1225, 1244, 1264, 1282, 1305, 1312, 1318, 1328, 1342, 1368, 1370, 1406, 1445, 1447, 1458, 1498, 1532, 1601, 1644, 1686, 1693, 1707, 2989, 3025, 3093, 3138, 3139, 3157, 3159, 3159, 3171, 3171, 3174, 3190, 3202, 3233, 3258
Zero-point energy: 6.778 eV
Entropy at 298.15 K (vibrations below 60 cm^-1 counted as 60): 512.6 J/(mol K)
Rotational constants (GHz): 1.239, 0.249, 0.235

30
C=CC(C=C)OC/C=C/c1ccncc1 C13H15NO
O 2.4850 0.2862 -0.1412
C -1.9111 -1.0386 1.2116
C -4.2639 -1.2730 1.6594
H 2.4632 -0.2068 1.7944
C -1.9775 -2.3124 0.6416
C 0.5489 -0.6596 0.9630
C 1.7731 0.9282 -1.1869
H -3.2549 -3.9692 0.1796
C 3.7297 0.1639 -2.5607
C 1.7592 0.2129 1.0766
H 0.7216 -1.6672 0.6011
C 1.5659 2.3880 -0.8882
C -0.6809 -0.2427 1.2811
H 2.4690 2.9583 -0.6999
H 4.2135 -0.2584 -1.6931
H 4.2295 0.0886 -3.5151
H -5.1893 -0.8791 2.0596
H 2.0669 1.1860 -3.3368
H 0.2567 4.0281 -0.6725
C 0.3689 2.9705 -0.8639
H -3.1146 0.4630 2.1788
H 1.4685 1.2102 1.4193
N -4.3305 -2.4902 1.1185
H 0.7872 0.4611 -1.3083
H -0.8029 0.7765 1.6356
H -1.1049 -2.7803 0.2090
C -3.0983 -0.5192 1.7257
C 2.5444 0.7605 -2.4621
H -0.5318 2.3979 -1.0471
C -3.1904 -2.9831 0.6209

**C=CC(C=C)OC/C=C\c1ccncc1, C13H15NO**

Harmonic vibrations (cm^-1): 18, 41, 57, 92, 101, 107, 119, 187, 204, 265, 286, 323, 358, 383, 388, 429, 446, 495, 553, 609, 649, 666, 686, 702, 740, 771, 812, 860, 891, 894, 949, 957, 959, 981, 984, 1004, 1007, 1008, 1015, 1020, 1031, 1084, 1091, 1099, 1108, 1148, 1163, 1217, 1240, 1242, 1284, 1303, 1312, 1314, 1328, 1358, 1370, 1388, 1436, 1447, 1450, 1458, 1506, 1530, 1595, 1644, 1685, 1694, 1695, 2986, 3058, 3108, 3137, 3147, 3156, 3160, 3169, 3169, 3172, 3173, 3191, 3203, 3233, 3257
Zero-point energy: 6.792 eV
Entropy at 298.15 K (vibrations below 60 cm^-1 counted as 60): 503.8 J/(mol K)
Rotational constants (GHz): 1.098, 0.372, 0.332

30
C=CC(C=C)OC/C=C\c1ccncc1 C13H15NO
H 4.3388 1.4730 -2.6580
H 4.0235 1.5550 -0.8320
H -3.5649 -2.5079 -0.9586
C 2.3893 1.0132 -2.0365
C -1.0611 1.3536 -1.3660
C 3.6548 1.3676 -1.8289
C -3.0548 -1.9511 -0.1832
H 1.5588 1.1659 2.2667
C 0.3426 -1.7470 1.3920
C -1.0793 -1.4902 1.1082
H 0.9895 -0.1852 -0.9834
H -1.4115 0.0459 2.5848
C 1.3565 0.8498 -0.9625
O 1.9584 1.1183 0.2974
C -1.8364 -0.5279 1.7741
C -1.7297 -2.2312 0.1194
H -1.8722 2.0469 -1.5364
H -1.2024 -3.0060 -0.4210
H 2.0262 0.8324 -3.0414
H 2.3198 -1.1716 1.6876
N -3.7746 -1.0076 0.4314
C 1.3042 -0.8257 1.5327
H -3.7557 0.4247 1.9034
C 1.1659 0.6598 1.3858
C -3.1594 -0.3251 1.3993
H 0.1276 0.9616 1.2471
H 0.6290 -2.7922 1.4280
C 0.1918 1.7725 -1.1972
H -1.3079 0.2990 -1.3392
H 0.4333 2.8296 -1.2137

**C=C[C@@H](C=O)OC/C=C/CN, C8H13NO2**

Harmonic vibrations (cm^-1): 23, 48, 50, 77, 106, 140, 192, 198, 221, 268, 271, 342, 371, 387, 466, 518, 617, 628, 643, 782, 852, 896, 918, 955, 961, 1002, 1011, 1017, 1019, 1048, 1086, 1090, 1125, 1131, 1166, 1192, 1274, 1283, 1310, 1320, 1330, 1348, 1358, 1389, 1408, 1432, 1445, 1502, 1504, 1658, 1689, 1726, 1782, 2929, 2976, 3003, 3026, 3052, 3100, 3138, 3160, 3176, 3180, 3259, 3508, 3597
Zero-point energy: 5.497 eV
Entropy at 298.15 K (vibrations below 60 cm^-1 counted as 60): 472.4 J/(mol K)
Rotational constants (GHz): 1.577, 0.535, 0.479

24
C=C[C@@H](C=O)OC/C=C/CN C8H13NO2
H -0.3937 0.3826 1.0841
H 0.5403 -2.8715 2.1123
H -0.5395 -2.8695 3.6217
H 2.3429 0.4490 2.4266
C -0.0554 1.1114 -1.7725
O 0.9666 1.9139 2.6575
H -0.8472 -0.4585 3.4024
H 1.9810 0.6293 -0.2266
C -0.0666 -2.3248 2.8180
C 1.4937 -0.3242 -0.4606
H -0.8041 1.8182 -3.6210
H -2.4339 -0.1616 -2.2243
H -1.8189 2.1756 -2.2416
C 0.3817 -0.1813 1.6132
H 2.2317 -0.9764 -0.9245
O 1.1158 -1.0009 0.7390
C -0.2427 -1.0118 2.6944
H 0.4826 1.9842 -1.4138
C -1.2001 1.3918 -2.6965
H -2.6440 0.3959 -3.7339
C 0.3331 -0.0997 -1.3744
H -0.1920 -0.9795 -1.7251
N -1.9428 0.1859 -3.0378
C 1.3115 0.8219 2.2834

**C=C[C@@H](C=O)OC/C=C/Cl, C7H9ClO2**

Harmonic vibrations (cm^-1): 24, 70, 72, 100, 121, 160, 215, 246, 250, 296, 306, 436, 470, 562, 650, 696, 768, 863, 872, 954, 958, 969, 1014, 1024, 1036, 1048, 1103, 1142, 1188, 1250, 1271, 1281, 1311, 1313, 1346, 1394, 1439, 1442, 1514, 1685, 1693, 1788, 2955, 2990, 3016, 3028, 3154, 3178, 3186, 3241, 3250
Zero-point energy: 3.989 eV
Entropy at 298.15 K (vibrations below 60 cm^-1 counted as 60): 446.5 J/(mol K)
Rotational constants (GHz): 2.270, 0.435, 0.407

19
C=C[C@@H](C=O)OC/C=C/Cl C7H9ClO2
C 2.4884 -0.1214 1.3299
H 0.6717 0.9992 -1.5234
O -2.4843 -2.4167 -1.1652
H -0.2013 1.4886 0.8143
H 1.6858 1.3964 2.5259
H -0.5839 0.3459 2.1058
H -2.3377 0.5246 -1.9093
C -1.4157 -1.9441 -0.8773
C 1.4986 0.6449 1.7701
C -1.2508 -0.5401 -0.3219
Cl 4.1020 0.0317 1.9238
C -1.3532 0.4321 -1.4679
H -0.4312 1.7729 -2.7955
C -0.3136 1.1041 -1.9563
H -2.0663 -0.3694 0.3898
C 0.0978 0.5379 1.2684
H 2.3612 -0.8870 0.5828
H -0.4671 -2.4899 -1.0191
O -0.0004 -0.5099 0.3250